**Computed bond dissociation enthalpies of COCCOO (gas phase, 298.15 K, some bonds left out, machine-learned potential, ±1.8 kJ/mol)**

bond	radicals formed	bond dissociation enthalpy (kJ/mol)
C-O	[CH3] + [O]CCOO	354
C-O	C[O] + [CH2]COO	364
C-O	[CH2]COC + [O]O	298
O-O	COCC[O] + [OH]	188
C-H	[CH2]OCCOO + [H]	409
C-H	CO[CH]COO + [H]	399
O-H	COCCO[O] + [H]	362